# Calculated conformers (isolated molecules, atoms numbered as in the SMILES, hydrogens last, from a machine-learned potential, ±0.4 kJ/mol)

## O=C(O)c1onnc1/C=C(\c1ccc[nH]1)C(F)F

conformer: shape | ΔE (kJ/mol)
- 1: O1-C2-O3-H19 0°; O1-C2-C4-O5 0°; N7-C8-C9-C10 -6°; C9-C10-C11-C12 -175°; C9-C10-C16-F17 107°; hydrogen bond N15-H···N7 1.89 Å | 0.0
- 2: O1-C2-O3-H19 -1°; O1-C2-C4-O5 -162°; N7-C8-C9-C10 -140°; C9-C10-C11-C12 42°; C9-C10-C16-F17 1° | 9.0
- 3: O1-C2-O3-H19 0°; O1-C2-C4-O5 -177°; N7-C8-C9-C10 -24°; C9-C10-C11-C12 -32°; C9-C10-C16-F17 -119° | 9.5
- 4: O1-C2-O3-H19 -4°; O1-C2-C4-O5 -22°; N7-C8-C9-C10 140°; C9-C10-C11-C12 -37°; C9-C10-C16-F17 -2° | 13.8
- 5: O1-C2-O3-H19 1°; O1-C2-C4-O5 3°; N7-C8-C9-C10 -40°; C9-C10-C11-C12 -33°; C9-C10-C16-F17 -120° | 14.8

## O=C(O)c1onnc1/C=C\C1CCOCC1

- 1: O1-C2-O3-H17 0°; O1-C2-C4-O5 180°; N7-C8-C9-C10 -5°; C9-C10-C11-C12 83°; C10 on C11 axial | 0.0
- 2: O1-C2-O3-H17 0°; O1-C2-C4-O5 179°; N7-C8-C9-C10 10°; C9-C10-C11-C12 153°; C10 on C11 axial | 0.0
- 3: O1-C2-O3-H17 0°; O1-C2-C4-O5 -178°; N7-C8-C9-C10 -130°; C9-C10-C11-C12 -129°; C10 on C11 equatorial | 1.1
- 4: O1-C2-O3-H17 0°; O1-C2-C4-O5 -2°; N7-C8-C9-C10 -10°; C9-C10-C11-C12 86°; C10 on C11 axial | 4.7
- 5: O1-C2-O3-H17 0°; O1-C2-C4-O5 -178°; N7-C8-C9-C10 -128°; C9-C10-C11-C12 111°; C10 on C11 axial | 10.4

## O=C(O)c1scc2c1N[C@](O)(Br)[C@H]2O[C@H]1CCc2nsnc2C1

- 1: O1-C2-O3-H24 0°; O1-C2-C4-S5 -3°; N9-C10-O11-H27 156°; C10-C13-O14-C15 -133°; C13-O14-C15-C16 171°; hydrogen bond O11-H···O14 2.04 Å | 0.0
- 2: O1-C2-O3-H24 0°; O1-C2-C4-S5 -177°; N9-C10-O11-H27 85°; C10-C13-O14-C15 -174°; C13-O14-C15-C16 84°; hydrogen bond O11-H···O14 2.04 Å | 2.2
- 3: O1-C2-O3-H24 0°; O1-C2-C4-S5 -178°; N9-C10-O11-H27 86°; C10-C13-O14-C15 -143°; C13-O14-C15-C16 172°; hydrogen bond O11-H···O14 2.02 Å | 3.3
- 4: O1-C2-O3-H24 0°; O1-C2-C4-S5 -178°; N9-C10-O11-H27 80°; C10-C13-O14-C15 -123°; C13-O14-C15-C16 74°; hydrogen bond O11-H···O14 2.11 Å | 5.2
- 5: O1-C2-O3-H24 0°; O1-C2-C4-S5 2°; N9-C10-O11-H27 86°; C10-C13-O14-C15 -179°; C13-O14-C15-C16 116°; hydrogen bond O11-H···O14 2.03 Å | 8.6

## O=C(O)c1scc2c1N[C@](O)(Br)[C@H]2O[C@@H]1CCc2nsnc2C1

- 1: O1-C2-O3-H24 0°; O1-C2-C4-S5 2°; N9-C10-O11-H27 90°; C10-C13-O14-C15 -173°; C13-O14-C15-C16 -158°; hydrogen bond O11-H···O14 2.02 Å | 0.0
- 2: O1-C2-O3-H24 0°; O1-C2-C4-S5 2°; N9-C10-O11-H27 86°; C10-C13-O14-C15 175°; C13-O14-C15-C16 -173°; hydrogen bond O11-H···O14 2.02 Å | 1.0
- 3: O1-C2-O3-H24 0°; O1-C2-C4-S5 -178°; N9-C10-O11-H27 57°; C10-C13-O14-C15 -96°; C13-O14-C15-C16 -82° | 1.2
- 4: O1-C2-O3-H24 0°; O1-C2-C4-S5 1°; N9-C10-O11-H27 65°; C10-C13-O14-C15 -102°; C13-O14-C15-C16 -75° | 3.3
- 5: O1-C2-O3-H24 0°; O1-C2-C4-S5 2°; N9-C10-O11-H27 60°; C10-C13-O14-C15 -97°; C13-O14-C15-C16 -81° | 5.0

## O=C(O)c1scc2c1N[C@](O)(Br)[C@@H]2O[C@@H]1CCc2nsnc2C1

- 1: O1-C2-O3-H24 0°; O1-C2-C4-S5 -176°; N9-C10-O11-H27 -65°; C10-C13-O14-C15 69°; C13-O14-C15-C16 -168° | 0.0
- 2: O1-C2-O3-H24 0°; O1-C2-C4-S5 -176°; N9-C10-O11-H27 -66°; C10-C13-O14-C15 73°; C13-O14-C15-C16 -161° | 0.2
- 3: O1-C2-O3-H24 0°; O1-C2-C4-S5 2°; N9-C10-O11-H27 -69°; C10-C13-O14-C15 78°; C13-O14-C15-C16 -160° | 1.3
- 4: O1-C2-O3-H24 0°; O1-C2-C4-S5 3°; N9-C10-O11-H27 19°; C10-C13-O14-C15 69°; C13-O14-C15-C16 -164° | 9.9
- 5: O1-C2-O3-H24 0°; O1-C2-C4-S5 176°; N9-C10-O11-H27 -172°; C10-C13-O14-C15 -68°; C13-O14-C15-C16 -96° | 14.2

## O=C(O)c1sccc1O[C@H]1CCCN[C@@H](CNc2ccccc2)C1

- 1: O1-C2-O3-H25 0°; O1-C2-C4-S5 175°; C7-C8-O9-C10 -58°; C8-O9-C10-C11 155°; N14-C15-C16-N17 -60°; hydrogen bond N14-H···O1 2.13 Å | 0.0
- 2: O1-C2-O3-H25 0°; O1-C2-C4-S5 -4°; C7-C8-O9-C10 -29°; C8-O9-C10-C11 166°; N14-C15-C16-N17 -58° | 1.4
- 3: O1-C2-O3-H25 -3°; O1-C2-C4-S5 169°; C7-C8-O9-C10 -25°; C8-O9-C10-C11 168°; N14-C15-C16-N17 85° | 6.6
- 4: O1-C2-O3-H25 2°; O1-C2-C4-S5 -1°; C7-C8-O9-C10 -25°; C8-O9-C10-C11 162°; N14-C15-C16-N17 62° | 9.8
- 5: O1-C2-O3-H25 0°; O1-C2-C4-S5 -179°; C7-C8-O9-C10 -11°; C8-O9-C10-C11 163°; N14-C15-C16-N17 62° | 12.2